Bond strengths (calculated, isolated molecules, 298.15 K, some bonds left out, ±2 kJ/mol)

**CSC(N)C(=O)NCNC(C)=O**

bond  radicals formed                                 bond dissociation enthalpy (kJ/mol)
C-S   C[S] + CC(=O)NCNC(=O)[CH]N                      244
C-N   CS[CH]C(=O)NCNC(C)=O + amino radical ([NH2])    311
C-S   methyl radical ([CH3]) + CC(=O)NCNC(=O)C(N)[S]  311
C-H   CS[C](N)C(=O)NCNC(C)=O + hydrogen atom ([H])    324
C-C   CS[CH]N + CC(=O)NCN[C]=O                        329
C-C   CSC(N)C(=O)NCN[C]=O + methyl radical ([CH3])    372
C-H   CSC(N)C(=O)N[CH]NC(C)=O + hydrogen atom ([H])   383
C-N   [CH2]NC(=O)C(N)SC + CC([NH])=O                  384
C-N   CSC(N)C([NH])=O + [CH2]NC(C)=O                  387
C-H   [CH2]SC(N)C(=O)NCNC(C)=O + hydrogen atom ([H])  397
C-H   [CH2]C(=O)NCNC(=O)C(N)SC + hydrogen atom ([H])  411
C-N   CSC(N)C(=O)NC[NH] + acetyl radical (C[C]=O)     412
N-H   CSC([NH])C(=O)NCNC(C)=O + hydrogen atom ([H])   415
C-N   CSC(N)[C]=O + CC(=O)NC[NH]                      417
N-H   CSC(N)C(=O)NC[N]C(C)=O + hydrogen atom ([H])    453
N-H   CSC(N)C(=O)[N]CNC(C)=O + hydrogen atom ([H])    463

**CS(=O)(=O)c1ccc(-c2ccccc2)[nH]1**

bond  radicals formed                                            bond dissociation enthalpy (kJ/mol)
C-S   methyl radical ([CH3]) + O=[S](=O)c1ccc(-c2ccccc2)[nH]1    301
N-H   CS(=O)(=O)C1=CC=C(c2ccccc2)[N]1 + hydrogen atom ([H])      379
C-S   C[S](=O)=O + [c]1ccc(-c2ccccc2)[nH]1                       381
C-H   [CH2]S(=O)(=O)c1ccc(-c2ccccc2)[nH]1 + hydrogen atom ([H])  432
C-H   CS(=O)(=O)c1ccc(-c2[c]cccc2)[nH]1 + hydrogen atom ([H])    468
C-H   CS(=O)(=O)c1ccc(-c2c[c]ccc2)[nH]1 + hydrogen atom ([H])    472
C-H   CS(=O)(=O)c1ccc(-c2cc[c]cc2)[nH]1 + hydrogen atom ([H])    474
C-H   CS(=O)(=O)c1c[c]c(-c2ccccc2)[nH]1 + hydrogen atom ([H])    500
C-H   CS(=O)(=O)c1[c]cc(-c2ccccc2)[nH]1 + hydrogen atom ([H])    504
C-C   CS(=O)(=O)c1cc[c][nH]1 + phenyl radical ([c]1ccccc1)       530

**CNc1[nH]c(NC(NC)[Si](C)(C)C)cc1C#CCCO**

bond  radicals formed                                                     bond dissociation enthalpy (kJ/mol)
C-N   CNc1[nH]c([NH])cc1C#CCCO + CN[CH][Si](C)(C)C                        192
C-N   methyl radical ([CH3]) + CNC(Nc1cc(C#CCCO)c([NH])[nH]1)[Si](C)(C)C  228
N-H   CNC1=C(C#CCCO)C=C(NC(NC)[Si](C)(C)C)[N]1 + hydrogen atom ([H])      258
C-C   [CH2]C#Cc1cc(NC(NC)[Si](C)(C)C)[nH]c1NC + [CH2]O                    295
N-H   CNc1[nH]c([N]C(NC)[Si](C)(C)C)cc1C#CCCO + hydrogen atom ([H])       298
C-N   CNc1[nH]c(N[CH][Si](C)(C)C)cc1C#CCCO + C[NH]                        299
N-H   C[N]c1[nH]c(NC(NC)[Si](C)(C)C)cc1C#CCCO + hydrogen atom ([H])       313
C-N   CNc1[nH]c(NC([NH])[Si](C)(C)C)cc1C#CCCO + methyl radical ([CH3])    323
C-Si  CN[CH]Nc1cc(C#CCCO)c(NC)[nH]1 + C[Si](C)C                           334
C-H   CNc1[nH]c(NC(NC)[Si](C)(C)C)cc1C#C[CH]CO + hydrogen atom ([H])      358
C-H   [CH2]Nc1[nH]c(NC(NC)[Si](C)(C)C)cc1C#CCCO + hydrogen atom ([H])     380
N-H   C[N]C(Nc1cc(C#CCCO)c(NC)[nH]1)[Si](C)(C)C + hydrogen atom ([H])     386
C-Si  CNc1[nH]c(NC(NC)[Si](C)C)cc1C#CCCO + methyl radical ([CH3])         392
C-H   [CH2]NC(Nc1cc(C#CCCO)c(NC)[nH]1)[Si](C)(C)C + hydrogen atom ([H])   393
C-O   [CH2]CC#Cc1cc(NC(NC)[Si](C)(C)C)[nH]c1NC + hydroxyl radical ([OH])  401
C-H   CNc1[nH]c(NC(NC)[Si](C)(C)C)cc1C#CC[CH]O + hydrogen atom ([H])      401
C-N   CNc1[nH][c]cc1C#CCCO + CNC([NH])[Si](C)(C)C                         419
C-C   [C]#Cc1cc(NC(NC)[Si](C)(C)C)[nH]c1NC + [CH2]CO                      422
C-H   [CH2][Si](C)(C)C(NC)Nc1cc(C#CCCO)c(NC)[nH]1 + hydrogen atom ([H])   423
C-N   C[NH] + CNC(Nc1cc(C#CCCO)[c][nH]1)[Si](C)(C)C                       434
O-H   CNc1[nH]c(NC(NC)[Si](C)(C)C)cc1C#CCC[O] + hydrogen atom ([H])       437
C-H   CNc1[nH]c(NC(NC)[Si](C)(C)C)[c]c1C#CCCO + hydrogen atom ([H])       487
C-C   CNc1[c]cc(NC(NC)[Si](C)(C)C)[nH]1 + [C]#CCCO                        612

**C=Cc1ccncc1CC**

bond  radicals formed                            bond dissociation enthalpy (kJ/mol)
C-C   [CH2]c1cnccc1C=C + methyl radical ([CH3])  324
C-H   C=Cc1ccncc1[CH]C + hydrogen atom ([H])     368
C-H   [CH2]Cc1cnccc1C=C + hydrogen atom ([H])    424
C-C   C=Cc1[c]cncc1 + ethyl radical ([CH2]C)     425
C-H   C=[C]c1ccncc1CC + hydrogen atom ([H])      426
C-H   C=Cc1ccn[c]c1CC + hydrogen atom ([H])      447
C-H   C=Cc1c[c]ncc1CC + hydrogen atom ([H])      449
C-H   [CH]=Cc1ccncc1CC + hydrogen atom ([H])     464
C-H   C=Cc1[c]cncc1CC + hydrogen atom ([H])      470
C-C   vinyl radical ([CH]=C) + CCc1[c]ccnc1      478

**CSc1cc(C(N)=O)oc1C(C)C**

bond  radicals formed                                   bond dissociation enthalpy (kJ/mol)
C-S   methyl radical ([CH3]) + CC(C)c1oc(C(N)=O)cc1[S]  270
C-C   C[CH]c1oc(C(N)=O)cc1SC + methyl radical ([CH3])   299
C-H   CSc1cc(C(N)=O)oc1[C](C)C + hydrogen atom ([H])    344
C-S   C[S] + CC(C)c1[c]cc(C(N)=O)o1                     391
C-H   [CH2]Sc1cc(C(N)=O)oc1C(C)C + hydrogen atom ([H])  396
C-N   CSc1cc([C]=O)oc1C(C)C + amino radical ([NH2])     419
C-H   [CH2]C(C)c1oc(C(N)=O)cc1SC + hydrogen atom ([H])  429
C-C   CSc1c[c]oc1C(C)C + N[C]=O                         458
C-C   CSc1[c]oc(C(N)=O)c1 + isopropyl radical (C[CH]C)  471
N-H   CSc1cc(C([NH])=O)oc1C(C)C + hydrogen atom ([H])   471
C-H   CSc1[c]c(C(N)=O)oc1C(C)C + hydrogen atom ([H])    508

**CNC1(N)CCCC1**

bond  radicals formed                          bond dissociation enthalpy (kJ/mol)
C-N   C[NH] + N[C]1CCCC1                       326
C-N   methyl radical ([CH3]) + [NH]C1(N)CCCC1  337
C-N   CN[C]1CCCC1 + amino radical ([NH2])      340
C-H   [CH2]NC1(N)CCCC1 + hydrogen atom ([H])   384
N-H   C[N]C1(N)CCCC1 + hydrogen atom ([H])     399
C-H   CNC1(N)C[CH]CC1 + hydrogen atom ([H])    404
C-H   CNC1(N)[CH]CCC1 + hydrogen atom ([H])    411
N-H   CNC1([NH])CCCC1 + hydrogen atom ([H])    419

**CC(=O)Nc1ccc(N(C)C(=O)C2CCCC2O)cc1B(O)O**

bond  radicals formed                                                      bond dissociation enthalpy (kJ/mol)
C-N   CC(=O)Nc1ccc([N]C(=O)C2CCCC2O)cc1B(O)O + methyl radical ([CH3])      306
C-N   C[N]c1ccc(NC(C)=O)c(B(O)O)c1 + O=[C]C1CCCC1O                         336
C-C   CC(=O)Nc1ccc(N(C)[C]=O)cc1B(O)O + OC1[CH]CCC1                        351
C-N   acetyl radical (C[C]=O) + CN(C(=O)C1CCCC1O)c1ccc([NH])c(B(O)O)c1     354
C-C   methyl radical ([CH3]) + CN(C(=O)C1CCCC1O)c1ccc(N[C]=O)c(B(O)O)c1    369
N-H   CC(=O)[N]c1ccc(N(C)C(=O)C2CCCC2O)cc1B(O)O + hydrogen atom ([H])      379
C-H   CC(=O)Nc1ccc(N(C)C(=O)[C]2CCCC2O)cc1B(O)O + hydrogen atom ([H])      384
C-H   [CH2]N(C(=O)C1CCCC1O)c1ccc(NC(C)=O)c(B(O)O)c1 + hydrogen atom ([H])  387
C-H   CC(=O)Nc1ccc(N(C)C(=O)C2CCC[C]2O)cc1B(O)O + hydrogen atom ([H])      401
C-H   CC(=O)Nc1ccc(N(C)C(=O)C2[CH]CCC2O)cc1B(O)O + hydrogen atom ([H])     406
C-O   CC(=O)Nc1ccc(N(C)C(=O)C2[CH]CCC2)cc1B(O)O + hydroxyl radical ([OH])  407
C-H   CC(=O)Nc1ccc(N(C)C(=O)C2C[CH]CC2O)cc1B(O)O + hydrogen atom ([H])     407
C-H   [CH2]C(=O)Nc1ccc(N(C)C(=O)C2CCCC2O)cc1B(O)O + hydrogen atom ([H])    407
C-H   CC(=O)Nc1ccc(N(C)C(=O)C2CC[CH]C2O)cc1B(O)O + hydrogen atom ([H])     415
C-N   CC(=O)Nc1cc[c]cc1B(O)O + C[N]C(=O)C1CCCC1O                           432
C-H   CC(=O)Nc1ccc(N(C)C(=O)C2CCCC2O)[c]c1B(O)O + hydrogen atom ([H])      449
O-H   CC(=O)Nc1ccc(N(C)C(=O)C2CCCC2[O])cc1B(O)O + hydrogen atom ([H])      453
C-N   CC([NH])=O + CN(C(=O)C1CCCC1O)c1cc[c]c(B(O)O)c1                      453
C-H   CC(=O)Nc1c[c]c(N(C)C(=O)C2CCCC2O)cc1B(O)O + hydrogen atom ([H])      466
C-H   CC(=O)Nc1[c]cc(N(C)C(=O)C2CCCC2O)cc1B(O)O + hydrogen atom ([H])      471
O-H   CC(=O)Nc1ccc(N(C)C(=O)C2CCCC2O)cc1B([O])O + hydrogen atom ([H])      488
C-B   CC(=O)Nc1[c]cc(N(C)C(=O)C2CCCC2O)cc1 + O[B]O                         497
B-O   CC(=O)Nc1ccc(N(C)C(=O)C2CCCC2O)cc1[B]O + hydroxyl radical ([OH])     632

**CSc1ccc(Cc2ccccc2)[nH]1**

bond  radicals formed                                    bond dissociation enthalpy (kJ/mol)
C-S   methyl radical ([CH3]) + [S]c1ccc(Cc2ccccc2)[nH]1  238
C-H   CSc1ccc([CH]c2ccccc2)[nH]1 + hydrogen atom ([H])   334
N-H   CSC1=CC=C(Cc2ccccc2)[N]1 + hydrogen atom ([H])     357
C-C   [CH2]c1ccc(SC)[nH]1 + phenyl radical ([c]1ccccc1)  370
C-S   C[S] + [c]1ccc(Cc2ccccc2)[nH]1                     395
C-H   [CH2]Sc1ccc(Cc2ccccc2)[nH]1 + hydrogen atom ([H])  397
C-C   CSc1cc[c][nH]1 + benzyl radical ([CH2]c1ccccc1)    413
C-H   CSc1ccc(Cc2c[c]ccc2)[nH]1 + hydrogen atom ([H])    471
C-H   CSc1ccc(Cc2[c]cccc2)[nH]1 + hydrogen atom ([H])    471
C-H   CSc1ccc(Cc2cc[c]cc2)[nH]1 + hydrogen atom ([H])    472
C-H   CSc1c[c]c(Cc2ccccc2)[nH]1 + hydrogen atom ([H])    498
C-H   CSc1[c]cc(Cc2ccccc2)[nH]1 + hydrogen atom ([H])    500